## Computed bond lengths and angles (gas phase, atoms numbered as in the SMILES, hydrogens last)

### OC[C@@H]1CC[C@@H](Cc2ccccc2)C1

{"bond": "O1-C2", "length_angstrom": 1.419}
{"bond": "C2-C3", "length_angstrom": 1.520}
{"bond": "C3-C4", "length_angstrom": 1.550}
{"bond": "C4-C5", "length_angstrom": 1.532}
{"bond": "C5-C6", "length_angstrom": 1.527}
{"bond": "C6-C7", "length_angstrom": 1.526}
{"bond": "C7-C8", "length_angstrom": 1.504}
{"bond": "C8:C9", "length_angstrom": 1.394}
{"bond": "C9:C10", "length_angstrom": 1.391}
{"bond": "C10:C11", "length_angstrom": 1.390}
{"bond": "C11:C12", "length_angstrom": 1.391}
{"bond": "C12:C13", "length_angstrom": 1.390}
{"bond": "C6-C14", "length_angstrom": 1.529}
{"bond": "C14-C3", "length_angstrom": 1.539}
{"bond": "C13:C8", "length_angstrom": 1.396}

{"angle": "O1-C2-C3", "value_degrees": 113.3}
{"angle": "C2-C3-C4", "value_degrees": 110.5}
{"angle": "C2-C3-C14", "value_degrees": 111.9}
{"angle": "C4-C3-C14", "value_degrees": 105.3}
{"angle": "C3-C4-C5", "value_degrees": 105.8}
{"angle": "C4-C5-C6", "value_degrees": 103.6}
{"angle": "C5-C6-C7", "value_degrees": 115.0}
{"angle": "C5-C6-C14", "value_degrees": 102.1}
{"angle": "C7-C6-C14", "value_degrees": 113.6}
{"angle": "C6-C7-C8", "value_degrees": 112.9}
{"angle": "C7-C8-C9", "value_degrees": 121.1}
{"angle": "C7-C8-C13", "value_degrees": 120.4}
{"angle": "C9-C8-C13", "value_degrees": 118.4}
{"angle": "C8-C9-C10", "value_degrees": 120.9}

### S[C@@H]1CC[C@H](Cc2ccccc2)C1

{"bond": "S1-C2", "length_angstrom": 1.812}
{"bond": "C2-C3", "length_angstrom": 1.538}
{"bond": "C3-C4", "length_angstrom": 1.547}
{"bond": "C4-C5", "length_angstrom": 1.538}
{"bond": "C5-C6", "length_angstrom": 1.526}
{"bond": "C6-C7", "length_angstrom": 1.504}
{"bond": "C7:C8", "length_angstrom": 1.394}
{"bond": "C8:C9", "length_angstrom": 1.391}
{"bond": "C9:C10", "length_angstrom": 1.390}
{"bond": "C10:C11", "length_angstrom": 1.391}
{"bond": "C11:C12", "length_angstrom": 1.390}
{"bond": "C5-C13", "length_angstrom": 1.528}
{"bond": "C13-C2", "length_angstrom": 1.522}
{"bond": "C12:C7", "length_angstrom": 1.396}

{"angle": "S1-C2-C3", "value_degrees": 109.9}
{"angle": "S1-C2-C13", "value_degrees": 115.9}
{"angle": "C3-C2-C13", "value_degrees": 104.0}
{"angle": "C2-C3-C4", "value_degrees": 105.1}
{"angle": "C3-C4-C5", "value_degrees": 106.0}
{"angle": "C4-C5-C6", "value_degrees": 113.7}
{"angle": "C4-C5-C13", "value_degrees": 103.0}
{"angle": "C6-C5-C13", "value_degrees": 114.9}
{"angle": "C5-C6-C7", "value_degrees": 112.4}
{"angle": "C6-C7-C8", "value_degrees": 121.1}
{"angle": "C6-C7-C12", "value_degrees": 120.4}
{"angle": "C8-C7-C12", "value_degrees": 118.5}
{"angle": "C7-C8-C9", "value_degrees": 120.9}
{"angle": "C8-C9-C10", "value_degrees": 120.1}

### S[C@@H]1CC[C@H](Cl)C1

{"bond": "S1-C2", "length_angstrom": 1.814}
{"bond": "C2-C3", "length_angstrom": 1.546}
{"bond": "C3-C4", "length_angstrom": 1.529}
{"bond": "C4-C5", "length_angstrom": 1.521}
{"bond": "C5-Cl6", "length_angstrom": 1.805}
{"bond": "C5-C7", "length_angstrom": 1.521}
{"bond": "C7-C2", "length_angstrom": 1.548}

{"angle": "S1-C2-C3", "value_degrees": 113.8}
{"angle": "S1-C2-C7", "value_degrees": 114.7}
{"angle": "C3-C2-C7", "value_degrees": 105.8}
{"angle": "C2-C3-C4", "value_degrees": 104.9}
{"angle": "C3-C4-C5", "value_degrees": 103.4}
{"angle": "C4-C5-Cl6", "value_degrees": 109.7}
{"angle": "C4-C5-C7", "value_degrees": 103.5}
{"angle": "Cl6-C5-C7", "value_degrees": 110.1}
{"angle": "C5-C7-C2", "value_degrees": 105.4}

### Br[C@@H]1CCC[C@@H](Br)C1

{"bond": "Br1-C2", "length_angstrom": 1.954}
{"bond": "C2-C3", "length_angstrom": 1.517}
{"bond": "C3-C4", "length_angstrom": 1.529}
{"bond": "C4-C5", "length_angstrom": 1.524}
{"bond": "C5-C6", "length_angstrom": 1.519}
{"bond": "C6-Br7", "length_angstrom": 1.968}
{"bond": "C6-C8", "length_angstrom": 1.523}
{"bond": "C8-C2", "length_angstrom": 1.518}

{"angle": "Br1-C2-C3", "value_degrees": 109.9}
{"angle": "Br1-C2-C8", "value_degrees": 108.9}
{"angle": "C3-C2-C8", "value_degrees": 112.0}
{"angle": "C2-C3-C4", "value_degrees": 109.8}
{"angle": "C3-C4-C5", "value_degrees": 110.9}
{"angle": "C4-C5-C6", "value_degrees": 112.2}
{"angle": "C5-C6-Br7", "value_degrees": 109.9}
{"angle": "C5-C6-C8", "value_degrees": 112.3}
{"angle": "Br7-C6-C8", "value_degrees": 109.8}
{"angle": "C6-C8-C2", "value_degrees": 111.5}